## Geometry and vibrations of CSc1ccc(/C=C/c2cccnc2)cc1, C14H13NS (calculated, isolated molecules, Å, at the energy minimum)

Vibrational wavenumbers, cm⁻¹: 9, 34, 54, 60, 66, 142, 171, 183, 236, 254, 282, 339, 342, 401, 410, 434, 473, 476, 537, 602, 640, 646, 704, 715, 723, 755, 802, 827, 834, 841, 872, 884, 940, 954, 964, 975, 978, 988, 989, 1001, 1032, 1040, 1062, 1118, 1135, 1142, 1202, 1210, 1238, 1249, 1280, 1296, 1326, 1340, 1353, 1364, 1378, 1436, 1452, 1478, 1494, 1518, 1536, 1600, 1614, 1633, 1646, 1687, 3046, 3136, 3148, 3150, 3153, 3159, 3172, 3177, 3177, 3191, 3197, 3209, 3214
Zero-point energy: 145.1 kcal/mol
Entropy at 298.15 K (vibrations below 60 cm^-1 counted as 60): 511.6 J/(mol K)
Rotational constants (GHz): 2.373, 0.141, 0.133

29
C14H13NS
C 0.24 -4.24 -0.58
C -0.29 3.34 -1.17
C 0.21 -3.13 0.27
H 0.26 -2.59 2.36
C -0.30 2.24 -2.04
H 0.47 -4.94 3.13
N 0.35 -5.51 -0.18
H 0.20 -0.67 1.45
H -0.55 7.02 -0.86
H 0.09 1.63 1.73
C 0.41 -4.70 2.08
C -0.02 1.80 0.67
H -1.24 5.80 0.22
C 0.29 -3.39 1.65
C 0.09 -1.80 -0.31
C -0.18 0.95 -1.56
C 0.43 -5.73 1.13
H -0.19 0.14 -2.27
S -0.46 4.93 -1.89
H 0.52 -6.76 1.44
C -0.14 3.10 0.20
H 0.18 -4.08 -1.65
C -0.42 6.02 -0.47
H -0.13 3.92 0.90
C -0.03 0.70 -0.19
C 0.09 -0.64 0.37
H -0.01 -1.78 -1.39
H 0.53 5.95 0.05
H -0.41 2.41 -3.10